Calculated conformers (isolated molecules, atoms numbered as in the SMILES, hydrogens last, machine-learned potential, ±0.4 kJ/mol)

**c1ccc2nnc(C[C@@H]3CCCCO3)cc2c1**

conformer: shape | relative energy (kJ/mol)
- 1: N6-C7-C8-C9 74°; C7-C8-C9-C10 -175°; C8 on C9 equatorial | 0.00
- 2: N6-C7-C8-C9 -97°; C7-C8-C9-C10 56° | 21.79
- 3: N6-C7-C8-C9 94°; C7-C8-C9-C10 -172° | 21.97
- 4: N6-C7-C8-C9 91°; C7-C8-C9-C10 -178° | 25.17
- 5: N6-C7-C8-C9 -101°; C7-C8-C9-C10 55° | 25.49

**c1ccc2nnc(C[C@@H]3CCc4ccncc4C3)cc2c1**

- 1: N6-C7-C8-C9 68°; C7-C8-C9-C10 -177° | 0.00
- 2: N6-C7-C8-C9 -60°; C7-C8-C9-C10 -63° | 0.30
- 3: N6-C7-C8-C9 98°; C7-C8-C9-C10 -66° | 1.75
- 4: N6-C7-C8-C9 92°; C7-C8-C9-C10 -64° | 1.78
- 5: N6-C7-C8-C9 -97°; C7-C8-C9-C10 -179° | 2.00